**Calculated geometry (isolated molecules, Å, at the energy minimum)**

17
C7H9N
H -1.3737 1.8008 -0.6283
C 0.0618 -0.7679 1.2361
H -0.3924 -1.1251 -2.7945
H 1.1296 0.0603 -1.0998
C -0.6809 -0.1609 0.1198
H -0.0290 -1.8422 1.3479
H -1.6522 0.0574 -2.4410
N 2.1842 -1.3339 3.9421
H -1.6672 -0.5770 -0.0391
C -0.5741 -0.0957 -2.4880
H 0.9741 0.9646 2.0522
C 0.8546 -0.1085 2.0912
C 1.5850 -0.7930 3.1109
C 0.0574 0.1967 -1.1562
C -0.4960 1.2773 -0.2789
H -0.1766 0.5629 -3.2598
H 0.1953 1.8840 0.2855
SMILES: C[C@H]1C[C@@H]1/C=C/C#N

19
C7H10O2
C -0.3468 0.0133 0.5104
C -1.0160 -0.6859 1.4341
C 1.8570 1.1608 -0.1484
C 1.0951 -0.0776 0.2878
H 1.6202 -0.7479 0.9544
O -3.1664 0.2300 0.9242
C 0.7862 0.1985 -2.3193
H 0.3361 -0.7505 -2.6095
H 1.2684 2.0525 -0.3123
H 1.3650 0.5717 -3.1635
H -3.9225 -1.1348 2.5611
C -2.4701 -0.5130 1.5718
H -0.5292 -1.3864 2.0975
H 2.5386 -0.5890 -1.2696
O -2.9738 -1.3098 2.5416
H -0.9223 0.6951 -0.1057
H 2.8271 1.3263 0.2936
H -0.0180 0.9083 -2.1352
C 1.6714 0.0383 -1.1129
SMILES: C[C@H]1C[C@H]1/C=C/C(=O)O

16
C6H9Cl
C -1.5932 -1.1011 -0.3154
H -0.5512 1.0934 1.2107
H 0.1749 -1.5947 -1.5073
C 1.3126 0.8853 2.0331
C 0.7423 0.1203 -0.2744
H -2.2935 -1.4780 -1.0602
H -0.7776 1.3339 -1.3436
Cl 2.9662 0.3820 1.9627
H 0.5508 0.6990 -2.4181
H 1.0475 1.3449 2.9708
H 1.7768 -0.1477 -0.4265
C 0.4516 0.7265 1.0291
H -2.0432 -0.2191 0.1373
H -1.4834 -1.8575 0.4614
C -0.2713 -0.7771 -0.9571
C -0.0094 0.5898 -1.5024
SMILES: C[C@H]1C[C@H]1/C=C\Cl

16
C6H9Cl
H 0.1101 0.5230 -2.6306
H -0.4748 -1.2307 -0.9757
H -1.2230 1.1777 0.8266
C -0.4897 -1.0750 2.2741
C -0.9737 0.7394 -0.1274
Cl -0.0151 -1.8909 3.7221
H 0.9187 -2.0055 1.0586
C -0.2469 -0.5778 -0.1415
C 0.1117 -1.2841 1.1073
H 1.1668 1.0579 0.2205
C 0.8678 0.9243 -1.9573
H -1.3115 -0.3913 2.4162
H 0.9691 1.9890 -2.1671
H 1.8159 0.4409 -2.1915
C 0.4738 0.6912 -0.5256
H -1.6992 0.9119 -0.9087
SMILES: C[C@H]1C[C@@H]1/C=C/Cl

16
C6H9Cl
H -2.1995 -0.6210 -2.1111
H -2.4038 -0.6750 -0.3615
C -0.5395 1.3156 -0.3970
Cl 1.3225 -0.9641 3.0860
C -1.7027 -0.8692 -1.1733
C 0.0640 0.1843 0.4100
H 0.3117 -0.1936 -1.7422
H -0.5429 -0.2116 1.2114
H 2.1395 0.5994 -0.1321
C 1.5100 0.1856 0.6484
H -1.4809 -1.9359 -1.1771
C -0.4532 -0.0536 -0.9893
H 0.1355 2.0784 -0.7556
C 2.1407 -0.2698 1.7291
H -1.5127 1.6707 -0.0915
H 3.2113 -0.2401 1.8457
SMILES: C[C@H]1C[C@@H]1/C=C\Cl

20
C7H9F3O
H -1.7312 -0.2203 -1.5988
C 0.4041 0.3616 -1.3561
C 1.4513 -0.5569 -0.7673
H -2.5224 0.6539 0.5173
F -2.2303 2.1352 2.4418
F -0.1624 2.1333 3.0466
C 1.0203 -0.7250 -2.1954
C -1.0714 1.4765 2.3543
H 1.8004 -2.3944 0.2881
H 0.0970 -2.0136 0.0460
C -1.0142 0.2497 -0.9390
H 1.6967 -0.4406 -2.9866
H 0.7386 1.3705 -1.5576
C 1.0734 -1.5833 0.2641
O -0.6354 1.3715 1.0872
H 1.0244 -1.1396 1.2587
H 2.4193 -0.0968 -0.6219
C -1.4900 0.7137 0.2097
F -1.2618 0.2840 2.9231
H 0.3938 -1.5794 -2.4143
SMILES: C[C@H]1C[C@H]1/C=C\OC(F)(F)F